## Bond strengths, computed (gas phase, 298.15 K, some bonds left out, ±1.9 kJ/mol)

### COC1CC1(F)Cl

bond: radicals formed; bond dissociation enthalpy (kJ/mol)
- C-Cl: COC1C[C]1F + chlorine atom, [Cl]; 381.1
- C-O: methoxy radical, C[O] + FC1(Cl)[CH]C1; 390.6
- C-H: [CH2]OC1CC1(F)Cl + hydrogen atom, [H]; 409.0
- C-H: CO[C]1CC1(F)Cl + hydrogen atom, [H]; 425.6
- C-H: COC1[CH]C1(F)Cl + hydrogen atom, [H]; 456.5
- C-F: COC1C[C]1Cl + fluorine atom, [F]; 486.2

### COC1CC1B(O)O

- C-O: methoxy radical, C[O] + OB(O)C1[CH]C1; 404.1
- C-H: [CH2]OC1CC1B(O)O + hydrogen atom, [H]; 408.6
- C-H: CO[C]1CC1B(O)O + hydrogen atom, [H]; 434.7
- C-H: COC1C[C]1B(O)O + hydrogen atom, [H]; 442.6
- C-H: COC1[CH]C1B(O)O + hydrogen atom, [H]; 453.4
- O-H: COC1CC1B([O])O + hydrogen atom, [H]; 484.6
- C-B: COC1[CH]C1 + O[B]O; 490.1
- B-O: COC1CC1[B]O + hydroxyl radical, [OH]; 628.9